Computed effects of one substituent (isolated molecules, 298.15 K, ±2 kJ/mol):

Bond dissociation enthalpy

substituent,molecule,product,bond dissociation enthalpy (kJ/mol)
carbamoyl,NC(=O)C1CCCCN1,NC(=O)C1CCC[CH]N1 + [H],389
cyano,N#CC1CCCCN1,N#CC1CCC[CH]N1 + [H],392
tert-butyl,CC(C)(C)C1CCCCN1,CC(C)(C)C1CCC[CH]N1 + [H],384
cyclopropyl,C1CCC(C2CC2)NC1,[CH]1CCCC(C2CC2)N1 + [H],384
aminomethyl,NCC1CCCCN1,NCC1CCC[CH]N1 + [H],379
methylsulfonyl,CS(=O)(=O)C1CCCCN1,CS(=O)(=O)C1CCC[CH]N1 + [H],388
vinyl,C=CC1CCCCN1,C=CC1CCC[CH]N1 + [H],385
benzyl,c1ccc(CC2CCCCN2)cc1,[CH]1CCCC(Cc2ccccc2)N1 + [H],378
carboxy,O=C(O)C1CCCCN1,O=C(O)C1CCC[CH]N1 + [H],386
phenyl,c1ccc(C2CCCCN2)cc1,[CH]1CCCC(c2ccccc2)N1 + [H],385
hydroxymethyl,OCC1CCCCN1,OCC1CCC[CH]N1 + [H],387
methoxy,COC1CCCCN1,COC1CCC[CH]N1 + [H],390
trifluoromethyl,FC(F)(F)C1CCCCN1,FC(F)(F)C1CCC[CH]N1 + [H],387
methylthio,CSC1CCCCN1,CSC1CCC[CH]N1 + [H],386
dimethylamino,CN(C)C1CCCCN1,CN(C)C1CCC[CH]N1 + [H],380
methyl,CC1CCCCN1,CC1CCC[CH]N1 + [H],385
fluoro,FC1CCCCN1,FC1CCC[CH]N1 + [H],392
chloro,ClC1CCCCN1,ClC1CCC[CH]N1 + [H],392
acetyl,CC(=O)C1CCCCN1,CC(=O)C1CCC[CH]N1 + [H],384
formyl,O=CC1CCCCN1,O=CC1CCC[CH]N1 + [H],387
H,C1CCNCC1,[CH]1CCCCN1 + [H],384
acetamido,CC(=O)NC1CCCCN1,CC(=O)NC1CCC[CH]N1 + [H],391
mercapto,SC1CCCCN1,SC1CCC[CH]N1 + [H],386
bromo,BrC1CCCCN1,BrC1CCC[CH]N1 + [H],392
nitro,O=[N+]([O-])C1CCCCN1,O=[N+]([O-])C1CCC[CH]N1 + [H],393
ethyl,CCC1CCCCN1,CCC1CCC[CH]N1 + [H],385
acetoxy,CC(=O)OC1CCCCN1,CC(=O)OC1CCC[CH]N1 + [H],387
ethynyl,C#CC1CCCCN1,C#CC1CCC[CH]N1 + [H],388
isopropyl,CC(C)C1CCCCN1,CC(C)C1CCC[CH]N1 + [H],384
methoxycarbonyl,COC(=O)C1CCCCN1,COC(=O)C1CCC[CH]N1 + [H],385
amino,NC1CCCCN1,NC1CCC[CH]N1 + [H],384
hydroxy,OC1CCCCN1,OC1CCC[CH]N1 + [H],386

substituent,molecule,product,bond dissociation enthalpy (kJ/mol)
benzyl,C=CCSCCc1ccccc1,C=CCS[CH]Cc1ccccc1 + [H],396
carboxy,C=CCSCC(=O)O,C=CCS[CH]C(=O)O + [H],363
cyano,C=CCSCC#N,C=CCS[CH]C#N + [H],360
methylsulfonyl,C=CCSCS(C)(=O)=O,C=CCS[CH]S(C)(=O)=O + [H],397
ethynyl,C#CCSCC=C,C#C[CH]SCC=C + [H],353
amino,C=CCSCN,C=CCS[CH]N + [H],376
nitro,C=CCSC[N+](=O)[O-],C=CCS[CH][N+](=O)[O-] + [H],382
isopropyl,C=CCSCC(C)C,C=CCS[CH]C(C)C + [H],393
formyl,C=CCSCC=O,C=CCS[CH]C=O + [H],354
acetyl,C=CCSCC(C)=O,C=CCS[CH]C(C)=O + [H],360
mercapto,C=CCSCS,C=CCS[CH]S + [H],386
carbamoyl,C=CCSCC(N)=O,C=CCS[CH]C(N)=O + [H],381
vinyl,C=CCSCC=C,C=C[CH]SCC=C + [H],341
aminomethyl,C=CCSCCN,C=CCS[CH]CN + [H],393
fluoro,C=CCSCF,C=CCS[CH]F + [H],405
cyclopropyl,C=CCSCC1CC1,C=CCS[CH]C1CC1 + [H],386
acetamido,C=CCSCNC(C)=O,C=CCS[CH]NC(C)=O + [H],387
dimethylamino,C=CCSCN(C)C,C=CCS[CH]N(C)C + [H],374
bromo,C=CCSCBr,C=CCS[CH]Br + [H],395
chloro,C=CCSCCl,C=CCS[CH]Cl + [H],392
methyl,C=CCSCC,C=CCS[CH]C + [H],390
ethyl,C=CCSCCC,C=CCS[CH]CC + [H],392
tert-butyl,C=CCSCC(C)(C)C,C=CCS[CH]C(C)(C)C + [H],392
phenyl,C=CCSCc1ccccc1,C=CCS[CH]c1ccccc1 + [H],354
methoxycarbonyl,C=CCSCC(=O)OC,C=CCS[CH]C(=O)OC + [H],366
acetoxy,C=CCSCOC(C)=O,C=CCS[CH]OC(C)=O + [H],396
trifluoromethyl,C=CCSCC(F)(F)F,C=CCS[CH]C(F)(F)F + [H],399
H,C=CCSC,[CH2]SCC=C + [H],393
methoxy,C=CCSCOC,C=CCS[CH]OC + [H],393
hydroxy,C=CCSCO,C=CCS[CH]O + [H],388
methylthio,C=CCSCSC,C=CCS[CH]SC + [H],374
hydroxymethyl,C=CCSCCO,C=CCS[CH]CO + [H],391

Proton affinity

substituent,molecule,product,proton affinity (kJ/mol)
formyl,NC(C=O)C(=O)OCc1ccccc1,NC(C=O)C(=[OH+])OCc1ccccc1,874
ethyl,CCC(N)C(=O)OCc1ccccc1,CCC(N)C(=[OH+])OCc1ccccc1,904
tert-butyl,CC(C)(C)C(N)C(=O)OCc1ccccc1,CC(C)(C)C(N)C(=[OH+])OCc1ccccc1,907
methylthio,CSC(N)C(=O)OCc1ccccc1,CSC(N)C(=[OH+])OCc1ccccc1,881
carboxy,NC(C(=O)O)C(=O)OCc1ccccc1,NC(C(=O)O)C(=[OH+])OCc1ccccc1,875
dimethylamino,CN(C)C(N)C(=O)OCc1ccccc1,CN(C)C(N)C(=[OH+])OCc1ccccc1,895
methoxycarbonyl,COC(=O)C(N)C(=O)OCc1ccccc1,COC(=O)C(N)C(=[OH+])OCc1ccccc1,894
methylsulfonyl,CS(=O)(=O)C(N)C(=O)OCc1ccccc1,CS(=O)(=O)C(N)C(=[OH+])OCc1ccccc1,853
nitro,NC(C(=O)OCc1ccccc1)[N+](=O)[O-],NC(C(=[OH+])OCc1ccccc1)[N+](=O)[O-],824
hydroxymethyl,NC(CO)C(=O)OCc1ccccc1,NC(CO)C(=[OH+])OCc1ccccc1,896
methoxy,COC(N)C(=O)OCc1ccccc1,COC(N)C(=[OH+])OCc1ccccc1,876
vinyl,C=CC(N)C(=O)OCc1ccccc1,C=CC(N)C(=[OH+])OCc1ccccc1,894
bromo,NC(Br)C(=O)OCc1ccccc1,NC(Br)C(=[OH+])OCc1ccccc1,846
acetoxy,CC(=O)OC(N)C(=O)OCc1ccccc1,CC(=O)OC(N)C(=[OH+])OCc1ccccc1,887
methyl,CC(N)C(=O)OCc1ccccc1,CC(N)C(=[OH+])OCc1ccccc1,898
chloro,NC(Cl)C(=O)OCc1ccccc1,NC(Cl)C(=[OH+])OCc1ccccc1,845
phenyl,NC(C(=O)OCc1ccccc1)c1ccccc1,NC(C(=[OH+])OCc1ccccc1)c1ccccc1,905
isopropyl,CC(C)C(N)C(=O)OCc1ccccc1,CC(C)C(N)C(=[OH+])OCc1ccccc1,908
cyclopropyl,NC(C(=O)OCc1ccccc1)C1CC1,NC(C(=[OH+])OCc1ccccc1)C1CC1,905
hydroxy,NC(O)C(=O)OCc1ccccc1,NC(O)C(=[OH+])OCc1ccccc1,864
trifluoromethyl,NC(C(=O)OCc1ccccc1)C(F)(F)F,NC(C(=[OH+])OCc1ccccc1)C(F)(F)F,853
ethynyl,C#CC(N)C(=O)OCc1ccccc1,C#CC(N)C(=[OH+])OCc1ccccc1,885
amino,NC(N)C(=O)OCc1ccccc1,NC(N)C(=[OH+])OCc1ccccc1,887
cyano,N#CC(N)C(=O)OCc1ccccc1,N#CC(N)C(=[OH+])OCc1ccccc1,840
H,NCC(=O)OCc1ccccc1,NCC(=[OH+])OCc1ccccc1,889
fluoro,NC(F)C(=O)OCc1ccccc1,NC(F)C(=[OH+])OCc1ccccc1,842
mercapto,NC(S)C(=O)OCc1ccccc1,NC(S)C(=[OH+])OCc1ccccc1,870